# Conformers, calculated (isolated molecules, atoms numbered as in the SMILES, hydrogens last, ±0.4 kJ/mol)

## C=C[C@H](CF)C[C@@H](C=C)C(=C)C

| conformer | shape | relative energy (kJ/mol) |
| --- | --- | --- |
| 1 | C1-C2-C3-C4 -115°; C2-C3-C4-F5 178°; C2-C3-C6-C7 -66°; C3-C6-C7-C8 177°; C6-C7-C8-C9 6° | 0.0 |
| 2 | C1-C2-C3-C4 -121°; C2-C3-C4-F5 -62°; C2-C3-C6-C7 -60°; C3-C6-C7-C8 171°; C6-C7-C8-C9 114° | 5.7 |
| 3 | C1-C2-C3-C4 -121°; C2-C3-C4-F5 62°; C2-C3-C6-C7 -60°; C3-C6-C7-C8 175°; C6-C7-C8-C9 -121° | 6.0 |
| 4 | C1-C2-C3-C4 -113°; C2-C3-C4-F5 174°; C2-C3-C6-C7 -168°; C3-C6-C7-C8 62°; C6-C7-C8-C9 -116° | 9.1 |
| 5 | C1-C2-C3-C4 124°; C2-C3-C4-F5 -72°; C2-C3-C6-C7 -179°; C3-C6-C7-C8 56°; C6-C7-C8-C9 -128° | 11.0 |

## C=C[C@H](CF)C[C@H](C=C)C(=O)O

| conformer | shape | relative energy (kJ/mol) |
| --- | --- | --- |
| 1 | C1-C2-C3-C4 -121°; C2-C3-C4-F5 -68°; C2-C3-C6-C7 177°; C3-C6-C7-C8 176°; C6-C7-C8-C9 118° | 0.0 |
| 2 | C1-C2-C3-C4 -116°; C2-C3-C4-F5 172°; C2-C3-C6-C7 -177°; C3-C6-C7-C8 177°; C6-C7-C8-C9 122° | 2.9 |
| 3 | C1-C2-C3-C4 -123°; C2-C3-C4-F5 -56°; C2-C3-C6-C7 65°; C3-C6-C7-C8 -162°; C6-C7-C8-C9 123° | 5.2 |
| 4 | C1-C2-C3-C4 -119°; C2-C3-C4-F5 179°; C2-C3-C6-C7 -66°; C3-C6-C7-C8 -165°; C6-C7-C8-C9 -8° | 6.0 |
| 5 | C1-C2-C3-C4 9°; C2-C3-C4-F5 166°; C2-C3-C6-C7 -176°; C3-C6-C7-C8 -178°; C6-C7-C8-C9 -4° | 6.5 |

## C=C[C@H](CF)C[C@H](C=C)C(C)=O

| conformer | shape | relative energy (kJ/mol) |
| --- | --- | --- |
| 1 | C1-C2-C3-C4 -115°; C2-C3-C4-F5 177°; C2-C3-C6-C7 -65°; C3-C6-C7-C8 -66°; C6-C7-C8-C9 124° | 0.0 |
| 2 | C1-C2-C3-C4 -121°; C2-C3-C4-F5 -68°; C2-C3-C6-C7 179°; C3-C6-C7-C8 178°; C6-C7-C8-C9 125° | 4.8 |
| 3 | C1-C2-C3-C4 9°; C2-C3-C4-F5 166°; C2-C3-C6-C7 -176°; C3-C6-C7-C8 -178°; C6-C7-C8-C9 -102° | 6.6 |
| 4 | C1-C2-C3-C4 0°; C2-C3-C4-F5 67°; C2-C3-C6-C7 59°; C3-C6-C7-C8 -167°; C6-C7-C8-C9 124° | 7.5 |
| 5 | C1-C2-C3-C4 11°; C2-C3-C4-F5 -72°; C2-C3-C6-C7 -177°; C3-C6-C7-C8 179°; C6-C7-C8-C9 124° | 8.3 |

## C=C[C@H](CF)C[C@@H](C=C)C(C)=O

| conformer | shape | relative energy (kJ/mol) |
| --- | --- | --- |
| 1 | C1-C2-C3-C4 -120°; C2-C3-C4-F5 -62°; C2-C3-C6-C7 -56°; C3-C6-C7-C8 -180°; C6-C7-C8-C9 -124° | 0.0 |
| 2 | C1-C2-C3-C4 -122°; C2-C3-C4-F5 177°; C2-C3-C6-C7 -70°; C3-C6-C7-C8 176°; C6-C7-C8-C9 6° | 5.5 |
| 3 | C1-C2-C3-C4 104°; C2-C3-C4-F5 171°; C2-C3-C6-C7 -65°; C3-C6-C7-C8 178°; C6-C7-C8-C9 -125° | 7.9 |
| 4 | C1-C2-C3-C4 15°; C2-C3-C4-F5 -70°; C2-C3-C6-C7 -56°; C3-C6-C7-C8 179°; C6-C7-C8-C9 -124° | 9.6 |
| 5 | C1-C2-C3-C4 -116°; C2-C3-C4-F5 64°; C2-C3-C6-C7 -55°; C3-C6-C7-C8 -50°; C6-C7-C8-C9 -110° | 10.0 |

## C=C[C@H](CF)C[C@H](C=C)C(C)C

| conformer | shape | relative energy (kJ/mol) |
| --- | --- | --- |
| 1 | C1-C2-C3-C4 -114°; C2-C3-C4-F5 179°; C2-C3-C6-C7 -65°; C3-C6-C7-C8 -65°; C6-C7-C8-C9 122° | 0.0 |
| 2 | C1-C2-C3-C4 -113°; C2-C3-C4-F5 179°; C2-C3-C6-C7 -64°; C3-C6-C7-C8 -59°; C6-C7-C8-C9 119° | 0.3 |
| 3 | C1-C2-C3-C4 14°; C2-C3-C4-F5 173°; C2-C3-C6-C7 -60°; C3-C6-C7-C8 -53°; C6-C7-C8-C9 120° | 6.3 |
| 4 | C1-C2-C3-C4 109°; C2-C3-C4-F5 58°; C2-C3-C6-C7 -69°; C3-C6-C7-C8 -58°; C6-C7-C8-C9 115° | 7.1 |
| 5 | C1-C2-C3-C4 -107°; C2-C3-C4-F5 -64°; C2-C3-C6-C7 -67°; C3-C6-C7-C8 76°; C6-C7-C8-C9 104° | 11.0 |

## C=C[C@H](CF)C[C@@H](C=C)C(C)C

| conformer | shape | relative energy (kJ/mol) |
| --- | --- | --- |
| 1 | C1-C2-C3-C4 -112°; C2-C3-C4-F5 177°; C2-C3-C6-C7 -60°; C3-C6-C7-C8 179°; C6-C7-C8-C9 -120° | 0.0 |
| 2 | C1-C2-C3-C4 -120°; C2-C3-C4-F5 -68°; C2-C3-C6-C7 180°; C3-C6-C7-C8 57°; C6-C7-C8-C9 -128° | 0.8 |
| 3 | C1-C2-C3-C4 -115°; C2-C3-C4-F5 64°; C2-C3-C6-C7 -57°; C3-C6-C7-C8 176°; C6-C7-C8-C9 10° | 4.7 |
| 4 | C1-C2-C3-C4 -120°; C2-C3-C4-F5 59°; C2-C3-C6-C7 -177°; C3-C6-C7-C8 55°; C6-C7-C8-C9 -127° | 4.9 |
| 5 | C1-C2-C3-C4 12°; C2-C3-C4-F5 -73°; C2-C3-C6-C7 -175°; C3-C6-C7-C8 60°; C6-C7-C8-C9 -126° | 6.2 |